# Pair of linked rings of single atoms of S, S24, computed

Start (Å):
S (3.70, -0.17, 0.00); S (3.11, 1.69, 0.06); S (1.76, 2.98, 0.01); S (-0.02, 3.57, -0.03); S (-1.82, 3.19, 0.11); S (-3.12, 1.79, -0.01); S (-3.48, -0.00, 0.00); S (-3.16, -1.73, 0.02); S (-1.88, -3.32, 0.09); S (0.14, -3.55, -0.01); S (1.79, -3.00, 0.09); S (3.04, -1.90, -0.10); S (7.47, 0.02, 0.00); S (6.83, 0.12, 1.75); S (5.40, 0.05, 3.04); S (3.77, 0.01, 3.50); S (1.84, 0.05, 3.18); S (0.76, 0.08, 1.79); S (0.16, 0.07, -0.01); S (0.62, 0.07, -1.80); S (1.84, -0.04, -3.21); S (3.76, -0.03, -3.48); S (5.39, 0.03, -2.99); S (6.79, 0.07, -1.79)

Relaxed: S7, 2 S5, S4 and S3
Energy released: 3384 kJ/mol, ±2%

# Spring of single atoms of Al and O, Al12O13

Start (Å):
O (2.69, 0.09, 0.03); Al (2.00, 1.59, 0.44); O (0.74, 2.53, 0.62); Al (-0.93, 2.40, 1.12); O (-2.08, 1.42, 1.31); Al (-2.55, -0.24, 1.65); O (-1.93, -1.71, 2.09); Al (-0.55, -2.63, 2.49); O (1.07, -2.35, 2.77); Al (2.24, -1.24, 3.18); O (2.62, 0.47, 3.50); Al (1.85, 1.78, 3.89); O (0.37, 2.60, 4.15); Al (-1.32, 2.20, 4.62); O (-2.46, 0.99, 4.93); Al (-2.41, -0.61, 5.29); O (-1.57, -2.09, 5.54); Al (-0.11, -2.76, 5.99); O (1.58, -2.05, 6.28); Al (2.56, -0.77, 6.73); O (2.47, 0.86, 7.03); Al (1.45, 2.12, 7.39); O (-0.13, 2.54, 7.71); Al (-1.73, 2.06, 8.17); O (-2.52, 0.40, 8.49)

Relaxed: Al12O13
Energy released: 2127 kJ/mol, ±2%

Relaxed positions (Å):
O 3.03 -0.26 2.21
Al 1.75 0.77 1.92
O 0.87 1.70 0.82
Al -0.41 2.04 1.94
O -1.91 1.24 2.04
Al -2.00 -0.23 2.88
O -1.21 -1.61 2.26
Al -0.09 -2.63 3.02
O 1.54 -2.64 2.54
Al 2.68 -1.59 3.23
O 0.66 1.08 3.28
Al 0.49 2.50 4.38
O -0.27 3.45 3.02
Al -1.82 4.02 3.96
O -1.08 2.81 5.26
Al -2.50 -0.58 5.42
O -1.88 -2.04 6.02
Al -0.39 -2.67 5.52
O 1.08 -2.31 6.29
Al 2.33 -1.30 5.76
O 2.60 0.19 6.52
Al 1.58 1.54 6.49
O 0.16 1.59 7.47
Al -1.29 1.79 6.64
O -2.57 0.72 6.52

# Spring of single atoms of Al, Cl and H, Al8H8Cl8

Start (Å):
H (1.90, 1.48, 0.47); Al (0.61, 2.19, 0.69); Cl (-0.80, 2.06, 0.93); H (-2.02, 1.27, 1.22); Al (-2.27, -0.09, 1.67); Cl (-1.65, -1.52, 1.81); H (-0.44, -2.37, 2.15); Al (1.00, -2.06, 2.56); Cl (1.90, -1.05, 2.78); H (2.25, 0.39, 3.15); Al (1.62, 1.71, 3.37); Cl (0.29, 2.25, 3.69); H (-1.20, 1.93, 4.09); Al (-2.08, 0.94, 4.37); Cl (-2.22, -0.66, 4.69); H (-1.42, -1.78, 5.10); Al (-0.01, -2.28, 5.28); Cl (1.31, -1.79, 5.55); H (2.15, -0.58, 5.85); Al (2.06, 0.72, 6.13); Cl (1.26, 1.88, 6.60); H (-0.17, 2.26, 6.82); Al (-1.50, 1.71, 7.24); Cl (-2.29, 0.42, 7.57)

Relaxed: Al5H5Cl5 and Al3H3Cl3
Energy released: 2419 kcal/mol, ±2%

Relaxed positions (Å):
H (2.33, 1.40, -0.15); Al (1.48, 1.18, 1.14); Cl (-0.66, 1.52, 0.43); H (-3.51, 1.19, 1.43); Al (-2.12, 0.80, 2.05); Cl (-1.93, -1.44, 1.69); H (0.11, -3.65, 2.10); Al (-0.01, -2.19, 2.68); Cl (1.54, -1.11, 1.37); H (1.97, 0.90, 4.45); Al (1.96, 2.27, 3.41); Cl (0.12, 3.18, 4.44); H (-2.55, 2.39, 5.26); Al (-1.47, 1.48, 4.40); Cl (-0.48, 0.29, 6.03); H (-0.45, -2.76, 6.29); Al (0.11, -1.77, 5.20); Cl (2.36, -1.66, 5.78); H (4.55, 0.29, 4.75); Al (3.19, 0.42, 5.49); Cl (2.93, 1.48, 7.27); H (-3.53, 1.41, 7.47); Al (-3.99, 1.62, 5.97); Cl (-3.65, -0.21, 4.79)

Heated to 2200 K, 1.5 ps at each temperature: Al4H3Cl3, Al2H3Cl2, AlHCl2 and AlHCl

# Table of single atoms of Al, Cl and H, Al16H2Cl4

Start (Å):
Al (-3.75, -2.59, -0.00); Al (-2.09, -2.54, 0.01); Al (-0.14, -2.63, -0.06); Al (1.63, -2.49, -0.09); Al (3.56, -2.51, -0.00); Al (3.87, -1.05, 0.03); Al (3.90, 0.74, -0.03); Al (3.93, 2.48, 0.09); Al (1.94, 2.63, 0.00); Al (0.21, 2.58, 0.06); Al (-1.62, 2.62, -0.00); Al (-3.41, 2.56, -0.03); Al (-3.91, 1.08, -0.02); Al (-3.90, -0.74, 0.06); Cl (-3.91, -2.52, -2.03); Cl (-3.80, -2.57, -3.76); H (-3.88, 2.67, -1.92); H (-3.80, 2.62, -3.89); Al (3.83, -2.62, -1.97); Al (3.87, -2.56, -3.84); Cl (3.84, 2.52, -1.85); Cl (3.74, 2.53, -3.84)

Relaxed: Al16Cl4 and H2
Energy released: 2076 kcal/mol, ±2%

Heated to 2200 K, 1.5 ps at each temperature: Al15Cl3, H2 and AlCl

# Table of single atoms of Mg and O, Mg11O11

Start (Å):
O (-4.76, -3.17, -0.08); Mg (-2.46, -3.23, -0.03); O (-0.29, -3.23, -0.00); Mg (2.01, -3.06, 0.00); O (4.33, -3.10, 0.02); Mg (4.66, -1.34, -0.13); O (4.62, 0.93, 0.03); Mg (4.73, 3.04, 0.05); O (2.40, 3.16, 0.05); Mg (0.31, 3.25, -0.03); O (-2.03, 3.16, 0.04); Mg (-4.24, 3.06, 0.08); O (-4.67, 1.43, -0.08); Mg (-4.58, -0.92, -0.04); O (-4.68, -3.09, -2.38); Mg (-4.70, -3.23, -4.78); O (-4.63, 3.15, -2.44); Mg (-4.76, 3.17, -4.73); O (4.79, -3.14, -2.36); Mg (4.70, -3.11, -4.81); O (4.69, 3.04, -2.44); Mg (4.78, 3.16, -4.68)

Relaxed: Mg11O11
Energy released: 915 kcal/mol, ±2%

# Table of single atoms of O and Si, Si12O10

Start (Å):
Si (-3.71, -2.42, -0.06); O (-2.01, -2.49, 0.02); O (-0.23, -2.59, 0.10); Si (1.62, -2.49, 0.08); O (3.41, -2.61, -0.00); Si (3.81, -1.08, -0.04); O (3.75, 0.70, -0.06); Si (3.74, 2.51, 0.01); Si (1.91, 2.54, -0.02); O (0.20, 2.53, -0.03); Si (-1.61, 2.50, 0.07); O (-3.37, 2.54, 0.03); O (-3.87, 1.03, -0.01); O (-3.78, -0.69, -0.10); Si (-3.77, -2.55, -1.90); O (-3.79, -2.51, -3.81); Si (-3.77, 2.56, -1.97); Si (-3.79, 2.54, -3.72); O (3.74, -2.45, -1.87); Si (3.78, -2.48, -3.71); Si (3.79, 2.44, -1.96); Si (3.74, 2.57, -3.72)

Relaxed: Si12O10
Energy released: 46.1 eV, ±2%